Calculated reaction energies (isolated molecules, 298.15 K, ±0.019 to 0.05 eV)

reaction: heat of reaction (eV)
O=C(O)CN[SiH3] + C → CC(=O)O + CN[SiH3]: 0.159
O=C(O)CN[SiH3] → CN[SiH3] + O=C=O: -0.235
N#CC1CC(c2ccccc2)OC1=O + ClCl → N#CC1CC(c2ccc(Cl)cc2)OC1=O + Cl: -1.248
N#CC1CC(c2ccccc2)OC1=O + ClCl → N#CC1CC(c2cccc(Cl)c2)OC1=O + Cl: -1.246
O=[N+]([O-])c1c[nH]c(C(F)(F)F)n1 + O[N+](=O)[O-] → O=[N+]([O-])c1nc(C(F)(F)F)[nH]c1[N+](=O)[O-] + O: -0.677
O=[N+]([O-])c1c[nH]c(C(F)(F)F)n1 + C → Cc1nc([N+](=O)[O-])c[nH]1 + FC(F)F: -0.118
C#CCC(C=C)N=C=O + Cl → C#CCC(CCCl)N=C=O: -0.722
C#CCC(C=C)N=C=O + ClCl → C#CC(Cl)C(C=C)N=C=O + Cl: -1.097
CC(=O)Oc1cccc2ccc(Cl)cc12 + O[N+](=O)[O-] → CC(=O)Oc1ccc([N+](=O)[O-])c2ccc(Cl)cc12 + O: -1.131
CC(=O)Oc1cccc2ccc(Cl)cc12 + C → CC + O=COc1cccc2ccc(Cl)cc12: 0.452
COC(=O)Cc1cc(O)on1 + ClCl → COC(=O)Cc1noc(O)c1Cl + Cl: -1.055
COC(=O)Cc1cc(O)on1 + ClCl → COC(=O)C(Cl)c1cc(O)on1 + Cl: -1.025
O=CCOC(=O)c1cccc(Br)c1 + CO → COC(O)COC(=O)c1cccc(Br)c1: -0.641
O=CCOC(=O)c1cccc(Br)c1 + ClCl → O=CC(Cl)OC(=O)c1cccc(Br)c1 + Cl: -1.152
COCNC(=O)OCC(F)(F)F + O → COCNC(=O)O + OCC(F)(F)F: 0.058
COCNC(=O)OCC(F)(F)F + C → CC(F)(F)F + COCNC(=O)OC: -0.047
COC(=O)C(CN)c1ncsc1COc1cnns1 + O[N+](=O)[O-] → COC(=O)C(CN)c1nc([N+](=O)[O-])sc1COc1cnns1 + O: -0.991
COC(=O)C(CN)c1ncsc1COc1cnns1 + ClCl → COC(=O)C(CN)c1ncsc1COc1snnc1Cl + Cl: -1.107
O=C1CC(c2ccccc2)CN1Cl + ClCl → O=C1CC(c2ccccc2Cl)CN1Cl + Cl: -1.266
O=C1CC(c2ccccc2)CN1Cl + ClCl → O=C1CC(c2cccc(Cl)c2)CN1Cl + Cl: -1.263
CSc1cc(C(F)(F)F)n[nH]1 + O[N+](=O)[O-] → CSc1[nH]nc(C(F)(F)F)c1[N+](=O)[O-] + O: -0.994
CSc1cc(C(F)(F)F)n[nH]1 + ClCl → CSc1[nH]nc(C(F)(F)F)c1Cl + Cl: -1.106
CC(=O)NCSCC=O + CO → COC(O)CSCNC(C)=O: -0.571
CC(=O)NCSCC=O + C → CC=O + CSCNC(C)=O: 0.125